## Calculated vibrations of O=C(N[C@@H]1CCCSC1)[C@@H]1CC[C@@]2(Cl)CSC[C@@]12/C=N\O, C14H21ClN2O2S2 (gas phase, harmonic)

Frequencies (harmonic, cm-1): 17, 27, 39, 68, 71, 102, 124, 142, 157, 175, 190, 199, 205, 220, 233, 288, 321, 325, 339, 348, 354, 380, 399, 402, 419, 424, 442, 448, 483, 537, 559, 565, 596, 624, 673, 692, 734, 757, 786, 793, 798, 806, 832, 846, 849, 863, 876, 883, 927, 932, 951, 958, 979, 987, 1019, 1026, 1065, 1075, 1079, 1086, 1105, 1112, 1125, 1136, 1141, 1152, 1199, 1219, 1225, 1230, 1241, 1247, 1263, 1267, 1281, 1296, 1305, 1320, 1326, 1329, 1345, 1354, 1363, 1380, 1387, 1389, 1393, 1404, 1465, 1471, 1472, 1487, 1489, 1494, 1500, 1507, 1545, 1698, 1725, 3000, 3026, 3029, 3035, 3036, 3043, 3052, 3069, 3078, 3080, 3087, 3098, 3103, 3109, 3119, 3132, 3142, 3170, 3171, 3638, 3840
Zero-point energy: 217.2 kcal/mol
Entropy at 298.15 K (vibrations below 60 cm^-1 counted as 60): 615.5 J/(mol K)
Rotational constants (GHz): 0.523, 0.114, 0.110